A distorted molecule: calculated positions (Å), relaxed positions (Å), forces (meV/Å, ±9) and work on the way back, half of force times distance (meV); atoms in the order of the SMILES, hydrogens last

# COC[C@H]1C[C@@H]1c1ccc(N)cc1

atom x y z x0 y0 z0 Fx Fy Fz work
C1 -2.933 1.554 -0.571 -2.877 1.570 -0.553 3380 1302 -228 103
O2 -2.590 1.843 -1.952 -2.571 1.773 -1.914 -464 -1269 1816 75
C3 -1.239 2.144 -2.074 -1.233 2.169 -2.127 666 1342 -2803 93
C4 -0.185 1.086 -1.725 -0.223 1.126 -1.742 -1985 1257 -1104 72
C5 1.227 1.556 -1.556 1.204 1.541 -1.554 207 -1305 -87 7
C6 0.334 1.151 -0.351 0.381 1.136 -0.359 2461 -2250 -429 76
C7 0.650 -0.150 0.373 0.639 -0.128 0.370 -1186 4240 -834 54
C8 0.378 -0.197 1.685 0.397 -0.204 1.741 5 -1028 4649 134
C9 0.656 -1.372 2.483 0.620 -1.374 2.456 89 1711 -3608 45
C10 1.138 -2.483 1.863 1.097 -2.515 1.813 -423 -3196 -1474 97
N11 1.293 -3.807 2.490 1.271 -3.714 2.513 -7028 8511 4729 527
C12 1.218 -2.457 0.461 1.337 -2.451 0.439 1822 307 -704 117
C13 1.106 -1.237 -0.234 1.113 -1.278 -0.265 1188 -4466 -2720 138
H14 -2.333 0.728 -0.128 -2.342 0.713 -0.136 -736 99 -614 5
H15 -2.609 2.443 0.023 -2.633 2.458 0.040 -540 -379 -188 2
H16 -3.954 1.440 -0.554 -3.947 1.386 -0.494 -2157 -527 288 15
H17 -1.009 3.112 -1.599 -1.021 3.095 -1.574 77 -291 494 8
H18 -1.234 2.429 -3.178 -1.163 2.389 -3.192 701 -591 1078 29
H19 -0.408 0.143 -2.241 -0.394 0.146 -2.172 405 157 609 24
H20 1.498 2.578 -1.729 1.440 2.591 -1.665 -286 435 135 15
H21 2.020 0.864 -1.913 1.981 0.863 -1.874 -715 396 602 25
H22 0.104 1.933 0.311 0.056 1.953 0.275 -717 966 450 19
H23 0.029 0.661 2.302 0.029 0.670 2.264 129 -480 -980 16
H24 0.440 -1.390 3.463 0.422 -1.404 3.520 -649 177 3373 101
H25 1.459 -3.582 3.474 1.449 -3.587 3.497 106 -931 -457 -3
H26 1.897 -4.323 2.130 1.957 -4.328 2.106 6792 -5422 -3926 264
H27 1.650 -3.334 -0.083 1.700 -3.330 -0.081 -686 752 544 -15
H28 1.353 -1.312 -1.337 1.313 -1.265 -1.329 -455 482 1391 26

Sum of the work: 2072 meV. Energy above the relaxed shape: 1962 meV